Enthalpies of isomers, calculated (isolated molecules, 298.15 K):

C16H30N2OS (±0.9 kcal/mol)

isomer,relative enthalpy (kcal/mol)
CS[C@]1(OC[C@]23CCC[C@H]2CNCN3)CCC[C@H](C)C1,0.0
CO[C@H]1CNCC[C@@H]1CS[C@H]1CNCC[C@H]2CCC[C@@H]21,14.0
C1CS[C@H]2CCCNC[C@H]2[C@H](CNC2CCOCC2)C1,15.8
C1CSCC[C@H](CCCN2CCO[C@@H]3NCC[C@@H]3C2)C1,17.4

C8H9NOSi (±0.5 kcal/mol)

isomer,relative enthalpy (kcal/mol)
N#C[SiH2]OCc1ccccc1,0.0
CO[SiH2]c1ccc(C#N)cc1,5.9
N#CCO[SiH2]c1ccccc1,9.2
N#Cc1ccc([SiH2]CO)cc1,31.8
[SiH3]c1ccc(-c2ccco2)[nH]1,39.2

C9H17NS (±0.5 kcal/mol)

isomer,relative enthalpy (kcal/mol)
N[C@H]1CC[C@@H]2C[C@H](S)C[C@H]2C1,0.0
C[C@]12CCCN[C@H]1CCSC2,7.7
CC[C@]12CCN(C)[C@H]1CCS2,8.4
C1CC[C@H]2CCCS[C@H]2NC1,8.7
C1CN[C@H]2CCSCC[C@@H]2C1,9.3
C1CC[C@H]2CNCS[C@@H]2CC1,10.0
C1CC[C@H]2NCCC[C@@H]2SC1,10.1
C1CSCC[C@H]2NCC[C@@H]2C1,15.0
C1CC[C@H]2CCN[C@@H]2CSC1,16.4
C=C[C@H](N/C=C\SC)C(C)C,34.2
C=C[C@H](CN)S/C=C/C(C)C,35.4
CSN1CCC(C2CC2)CC1,36.2

C9H15N (±0.2 kcal/mol)

isomer,relative enthalpy (kcal/mol)
C=C(C)C/C(=N\C)C1CC1,0.0
C=C(C)C/C(=N/C)C1CC1,1.5

C5H8ClNO4 (±0.5 kcal/mol)

isomer,relative enthalpy (kcal/mol)
CC(=O)OCOC(=O)[C@H](N)Cl,0.0
CC(=O)O[C@H](N)C(=O)OCCl,2.6
COC(=O)[C@H](N)C(=O)OCCl,9.7
CC(=O)ON[C@H](CCl)C(=O)O,26.6

C12H9N3O (±0.3 kcal/mol)

isomer,relative enthalpy (kcal/mol)
Cc1cc2cncc(C#N)c2cc1/C=N/O,0.0
Cc1cc2cncc(C#N)c2cc1/C=N\O,2.4

C5H7N (±0.16 kcal/mol)

isomer,relative enthalpy (kcal/mol)
C#C[C@H]1N[C@@H]1C,0.0
C#C[C@H]1N[C@H]1C,0.6

C12H17NO (±0.2 kcal/mol)

isomer,relative enthalpy (kcal/mol)
CN(C)[C@H]1CO[C@H](c2ccccc2)C1,0.0
CN(C)[C@H]1CO[C@@H](c2ccccc2)C1,0.0